# Proton affinities (computed, gas phase, 298.15 K, from a machine-learned potential, ±0.4 kcal/mol)

## CC(N=O)S(C)=O

ion formed,atom,proton affinity (kcal/mol)
CC(N=O)S(C)=[OH+],O,207.5

## CC(O)N=O

ion formed,atom,proton affinity (kcal/mol)
CC([OH2+])N=O,O,177.2